**Computed acidities (isolated molecules, 298.15 K, machine-learned potential, ±3 kJ/mol)**

**C=COCc1cc(OC2CC2)ncc1C(=O)Nc1nnc(Cl)[nH]1**

ion formed,atom,deprotonation enthalpy (kJ/mol)
C=COCc1cc(OC2CC2)ncc1C(=O)[N-]c1nnc(Cl)[nH]1,N,1346.0
C=COCc1cc(OC2CC2)ncc1C(=O)Nc1nnc(Cl)[n-]1,N,1373.4

**C=CON=Cc1c(S(N)(=O)=O)cc(C(=O)F)c(CN)c1C**

ion formed,atom,deprotonation enthalpy (kJ/mol)
C=CON=Cc1c(S([NH-])(=O)=O)cc(C(=O)F)c(CN)c1C,N,1382.5

**C=CONC1CN(C)CCCC1OC(F)(F)F**

ion formed,atom,deprotonation enthalpy (kJ/mol)
C=CO[N-]C1CN(C)CCCC1OC(F)(F)F,N,1541.3

**C=COc1c(CC(=O)c2ncno2)c(C(F)(F)Cl)nc2nnsc12**

ion formed,atom,deprotonation enthalpy (kJ/mol)
C=COc1c([CH-]C(=O)c2ncno2)c(C(F)(F)Cl)nc2nnsc12,C,1347.6

**C=COc1cccc(NC(CCO)NNC2CCCN2)c1**

ion formed,atom,deprotonation enthalpy (kJ/mol)
C=COc1cccc([N-]C(CCO)NNC2CCCN2)c1,N,1434.8
C=COc1cccc(NC(CCO)N[N-]C2CCCN2)c1,N,1508.3
C=COc1cccc(NC(CCO)[N-]NC2CCCN2)c1,N,1512.5
C=COc1cccc(NC(CCO)NNC2CCC[N-]2)c1,N,1555.3

**C=Cc1[nH]cnc1Br**

ion formed,atom,deprotonation enthalpy (kJ/mol)
C=Cc1[n-]cnc1Br,N,1402.0

**C=Cc1[nH]nc(C)c1Oc1c(CC)cccc1C(F)(F)F**

ion formed,atom,deprotonation enthalpy (kJ/mol)
C=Cc1[n-]nc(C)c1Oc1c(CC)cccc1C(F)(F)F,N,1429.5

**C=Cc1[nH]nc2c(C)c(C)c(NC(=O)c3ccccc3)cc12**

ion formed,atom,deprotonation enthalpy (kJ/mol)
C=Cc1[n-]nc2c(C)c(C)c(NC(=O)c3ccccc3)cc12,N,1401.5
C=Cc1[nH]nc2c(C)c(C)c([N-]C(=O)c3ccccc3)cc12,N,1422.1

**C=Cc1[nH]nnc1F**

ion formed,atom,deprotonation enthalpy (kJ/mol)
C=Cc1[n-]nnc1F,N,1385.7